Heats of reaction (computed, isolated molecules, 298.15 K, ±0.03 eV)

{"reaction": "CCc1cc[nH]c(=O)c1 + nitric acid, O[N+](=O)[O-] → CCc1cc[nH]c(=O)c1[N+](=O)[O-] + water, O", "type": "nitration of the aromatic ring with nitric acid", "heat_of_reaction_ev": -1.037}
{"reaction": "CCc1cc[nH]c(=O)c1 + chlorine, ClCl → CCc1cc(=O)[nH]cc1Cl + hydrogen chloride, Cl", "type": "chlorination of the aromatic ring", "heat_of_reaction_ev": -1.154}
{"reaction": "COc1coc(C#N)n1 + nitric acid, O[N+](=O)[O-] → COc1nc(C#N)oc1[N+](=O)[O-] + water, O", "type": "nitration of the aromatic ring with nitric acid", "heat_of_reaction_ev": -0.870}
{"reaction": "COc1coc(C#N)n1 + chlorine, ClCl → N#Cc1nc(OCCl)co1 + hydrogen chloride, Cl", "type": "chlorination of a saturated carbon", "heat_of_reaction_ev": -1.262}
{"reaction": "COC(=O)c1ccccc1[N+](=O)[O-] + chlorine, ClCl → COC(=O)c1c(Cl)cccc1[N+](=O)[O-] + hydrogen chloride, Cl", "type": "chlorination of the aromatic ring", "heat_of_reaction_ev": -1.134}
{"reaction": "COC(=O)c1ccccc1[N+](=O)[O-] + methane, C → methyl formate, COC=O + Cc1ccccc1[N+](=O)[O-]", "type": "exchange of groups with methane", "heat_of_reaction_ev": 0.207}